Conformers (computed, gas phase, atoms numbered as in the SMILES, hydrogens last, ±0.4 kJ/mol):

CC(=O)NC/C(=N/O)c1ccccc1:

conformer  shape                                                                                          ΔE (kJ/mol)
1          C1-C2-N4-C5 -176°; C2-N4-C5-C6 115°; N4-C5-C6-N7 126°; C6-N7-O8-H21 -176°; C5-C6-C9-C10 143°   0.00
2          C1-C2-N4-C5 175°; C2-N4-C5-C6 -115°; N4-C5-C6-N7 -126°; C6-N7-O8-H21 176°; C5-C6-C9-C10 -144°  0.04
3          C1-C2-N4-C5 -178°; C2-N4-C5-C6 176°; N4-C5-C6-N7 3°; C6-N7-O8-H21 177°; C5-C6-C9-C10 51°       2.99
4          C1-C2-N4-C5 -171°; C2-N4-C5-C6 82°; N4-C5-C6-N7 43°; C6-N7-O8-H21 175°; C5-C6-C9-C10 -129°     5.19

CC(=O)NC/C(=N\O)c1ccccc1:

conformer  shape                                                                                       ΔE (kJ/mol)
1          C1-C2-N4-C5 -174°; C2-N4-C5-C6 100°; N4-C5-C6-N7 66°; C6-N7-O8-H21 178°; C5-C6-C9-C10 28°   0.00
2          C1-C2-N4-C5 -177°; C2-N4-C5-C6 102°; N4-C5-C6-N7 67°; C6-N7-O8-H21 178°; C5-C6-C9-C10 28°   0.08
3          C1-C2-N4-C5 -179°; C2-N4-C5-C6 103°; N4-C5-C6-N7 67°; C6-N7-O8-H21 179°; C5-C6-C9-C10 31°   0.30
4          C1-C2-N4-C5 -173°; C2-N4-C5-C6 98°; N4-C5-C6-N7 66°; C6-N7-O8-H21 179°; C5-C6-C9-C10 -152°  1.06

C=CO[C@@H](/C=C/CC(=O)O)SC:

conformer  shape                                                                                   ΔE (kJ/mol)
1          C1-C2-O3-C4 171°; C2-O3-C4-C5 170°; O3-C4-C5-C6 4°; C5-C6-C7-C8 126°; C6-C7-C8-O9 6°    0.00
2          C1-C2-O3-C4 179°; C2-O3-C4-C5 170°; O3-C4-C5-C6 8°; C5-C6-C7-C8 119°; C6-C7-C8-O9 84°   1.82
3          C1-C2-O3-C4 4°; C2-O3-C4-C5 160°; O3-C4-C5-C6 -136°; C5-C6-C7-C8 117°; C6-C7-C8-O9 -1°  1.97
4          C1-C2-O3-C4 -12°; C2-O3-C4-C5 85°; O3-C4-C5-C6 4°; C5-C6-C7-C8 121°; C6-C7-C8-O9 -1°    2.95
5          C1-C2-O3-C4 -4°; C2-O3-C4-C5 81°; O3-C4-C5-C6 -134°; C5-C6-C7-C8 131°; C6-C7-C8-O9 17°  4.54

C=CO[C@@H](/C=C\CC(=O)O)SC:

conformer  shape                                                                                      ΔE (kJ/mol)
1          C1-C2-O3-C4 -3°; C2-O3-C4-C5 77°; O3-C4-C5-C6 -164°; C5-C6-C7-C8 86°; C6-C7-C8-O9 -25°     0.00
2          C1-C2-O3-C4 4°; C2-O3-C4-C5 159°; O3-C4-C5-C6 22°; C5-C6-C7-C8 150°; C6-C7-C8-O9 4°        2.05
3          C1-C2-O3-C4 -5°; C2-O3-C4-C5 78°; O3-C4-C5-C6 -158°; C5-C6-C7-C8 -152°; C6-C7-C8-O9 -9°    2.83
4          C1-C2-O3-C4 177°; C2-O3-C4-C5 169°; O3-C4-C5-C6 17°; C5-C6-C7-C8 -78°; C6-C7-C8-O9 154°    4.09
5          C1-C2-O3-C4 -177°; C2-O3-C4-C5 170°; O3-C4-C5-C6 25°; C5-C6-C7-C8 -98°; C6-C7-C8-O9 -108°  4.20

COCC(=O)Nc1cccc(Cl)c1:

conformer  shape                                                                                                    ΔE (kJ/mol)
1          C1-O2-C3-C4 180°; O2-C3-C4-O5 -179°; C3-C4-N6-C7 -180°; C4-N6-C7-C8 -1°; hydrogen bond N6-H···O2 2.02 Å  0.00
2          C1-O2-C3-C4 180°; O2-C3-C4-O5 180°; C3-C4-N6-C7 180°; C4-N6-C7-C8 -180°; hydrogen bond N6-H···O2 2.03 Å  0.30
3          C1-O2-C3-C4 -83°; O2-C3-C4-O5 164°; C3-C4-N6-C7 -178°; C4-N6-C7-C8 -3°; hydrogen bond N6-H···O2 2.13 Å   2.68
4          C1-O2-C3-C4 75°; O2-C3-C4-O5 -3°; C3-C4-N6-C7 180°; C4-N6-C7-C8 0°                                       21.23
5          C1-O2-C3-C4 179°; O2-C3-C4-O5 -2°; C3-C4-N6-C7 180°; C4-N6-C7-C8 0°                                      29.37

O=C(O[C@@H]1Cc2cnccc21)[C@@H]1CN[C@H]2CCCC[C@@H]21:

conformer  shape                                                                                              ΔE (kJ/mol)
1          O1-C2-O3-C4 3°; C2-O3-C4-C5 169°; O1-C2-C12-C13 28°; N14 on C15 equatorial; C12 on C20 equatorial  0.00
2          O1-C2-O3-C4 3°; C2-O3-C4-C5 -79°; O1-C2-C12-C13 29°; N14 on C15 equatorial; C12 on C20 equatorial  5.26
3          O1-C2-O3-C4 3°; C2-O3-C4-C5 -78°; O1-C2-C12-C13 29°; N14 on C15 equatorial; C12 on C20 equatorial  5.35